Geometry, computed (isolated molecules, Å, at the energy minimum)

26
C10H14O2
C -0.307 2.127 -1.303
H 1.034 0.475 0.537
C -1.222 3.143 -0.584
H -0.450 -0.394 2.271
H -2.199 2.066 1.166
H -1.717 0.564 -0.765
H 1.465 -1.862 1.809
C -0.417 -0.903 1.310
H -0.440 1.964 -2.368
H 0.105 -3.067 -0.619
C -0.833 1.043 -0.336
C -1.264 2.178 0.621
H 2.401 -2.957 -1.585
O 0.673 -0.822 -2.046
H -0.463 2.402 1.329
C 0.812 -2.364 -0.168
O 3.044 -3.096 0.317
C 2.197 -2.854 -0.507
C 0.556 -1.016 -0.862
H -0.841 4.147 -0.417
H -1.435 -1.219 1.067
H 0.745 2.336 -1.105
C 0.530 -2.110 1.308
H -2.195 3.209 -1.069
H 0.112 -2.979 1.811
C 0.111 -0.010 0.187
SMILES: O=C[C@H]1CC[C@H](C2CCC2)C1=O

26
C10H14O2
C -0.957 -0.780 -0.051
H 0.964 -0.044 1.704
O 1.238 2.795 2.302
H 3.044 0.742 -0.386
O -0.712 1.954 -1.135
H 0.761 -0.516 -1.296
H 1.943 -1.143 0.735
H -0.880 -2.731 1.112
H 0.184 3.726 0.862
H -1.405 -0.313 0.830
C 0.215 1.394 -0.603
H -3.158 -2.243 0.178
H -2.802 -0.182 -1.221
H -0.226 -2.776 -0.539
C -0.974 -2.317 0.110
C 1.429 -0.185 0.725
H 2.964 1.275 1.299
C 1.431 2.111 0.002
C 2.370 0.993 0.433
H 1.827 2.801 -0.745
H -1.545 -1.033 -2.134
C 0.914 2.953 1.152
C -2.364 -2.319 -0.564
C -2.022 -0.935 -1.158
H -2.596 -3.129 -1.250
C 0.357 -0.101 -0.363
SMILES: O=C[C@H]1CC[C@@H](C2CCC2)C1=O

23
C8H12O3
H 0.354 0.338 -2.124
C -1.043 -0.268 -0.695
H 1.068 0.937 0.774
H 0.823 -2.009 -1.537
C 1.296 -1.202 -0.974
H -0.763 2.577 -1.024
H -0.264 -2.336 0.762
C 1.532 -1.653 0.460
O 0.328 -1.725 1.210
H -0.567 2.718 0.730
C -1.792 0.512 1.526
H 2.161 -0.942 0.992
H -2.363 -0.419 1.671
H 2.263 -1.007 -1.442
C -1.602 0.924 0.073
O -1.658 -1.275 -0.958
H 1.558 1.845 -0.656
C 0.403 0.028 -1.073
H 2.051 -2.615 0.465
H -2.599 1.148 -0.311
C -0.564 2.024 -0.106
O -1.379 1.150 2.459
C 0.757 1.250 -0.223
SMILES: O=C[C@H]1CC[C@@H](CCO)C1=O

16
C6H7ClO2
O -2.600 -1.118 0.479
H -0.998 0.467 -1.563
H -1.116 1.825 0.432
H -1.851 -1.885 -1.227
Cl 1.471 -1.363 1.545
C 0.598 -0.718 -0.868
C -0.760 -0.053 -0.630
C -1.829 -1.108 -0.445
H 1.250 1.876 -0.164
C 0.960 1.140 0.590
H 2.592 -0.177 -0.154
H 1.314 1.485 1.558
C 1.564 -0.193 0.191
H -0.897 0.417 1.459
O 0.858 -1.495 -1.747
C -0.557 0.900 0.545
SMILES: O=C[C@H]1CC[C@@H](Cl)C1=O

26
C12H11FO2
C -0.281 -0.136 -1.102
H 2.304 -0.912 2.614
C -0.783 -0.964 1.297
C 1.293 0.936 2.799
H -0.820 -0.513 -4.448
H 0.435 -1.920 -0.193
C 0.181 -0.897 0.107
H -0.579 1.713 -0.039
H 0.360 -2.357 2.503
H 2.182 1.557 2.604
C 1.466 -0.339 0.724
F -1.504 1.975 -4.411
H -1.576 -1.693 1.144
O 2.389 0.159 0.135
C -0.349 -0.749 -2.349
H -0.356 -1.041 3.443
C -0.632 1.211 -0.997
C -1.103 1.284 -3.331
C -0.763 -0.046 -3.476
H -1.317 2.974 -2.042
C 0.114 -1.295 2.497
O 0.333 1.378 3.378
C 1.373 -0.475 2.250
H -1.249 0.010 1.449
C -1.045 1.931 -2.109
H -0.073 -1.791 -2.448
SMILES: O=C[C@H]1CC[C@@H](c2ccc(F)cc2)C1=O

26
C12H12O2
C -1.686 0.296 1.356
H 3.980 -2.589 -0.407
H -1.937 -1.404 -0.028
C 1.951 -2.423 0.271
H -0.970 -0.273 1.948
C 2.947 -0.954 -1.347
H 3.797 -0.650 -1.941
C 0.638 -0.634 -0.692
C -0.642 0.173 -0.842
H -2.758 0.076 -0.497
C 1.752 -0.256 -1.447
O -3.384 2.537 1.028
H -0.092 -2.040 0.765
H -0.855 0.282 -1.906
C 3.051 -2.043 -0.486
H 1.677 0.597 -2.109
C -0.401 1.571 -0.265
C 0.751 -1.722 0.169
H -1.823 3.742 0.624
H 2.019 -3.268 0.942
O 0.226 2.460 -0.782
C -1.134 1.686 1.077
C -1.848 -0.320 -0.044
H -2.630 0.340 1.893
H -0.425 2.068 1.815
C -2.204 2.747 0.903
SMILES: O=C[C@H]1CC[C@H](c2ccccc2)C1=O